## Calculated conformers of C=C/C=C(/C(=O)COC)c1ccc(Cl)cc1 (gas phase, atoms numbered as in the SMILES, hydrogens last, ±0.004 eV)

conformer: shape | ΔE (eV)
1: C1-C2-C3-C4 -178°; C3-C4-C5-O6 22°; C4-C5-C7-O8 47°; C5-C7-O8-C9 -153°; C3-C4-C10-C11 -118° | 0.000
2: C1-C2-C3-C4 -180°; C3-C4-C5-O6 3°; C4-C5-C7-O8 177°; C5-C7-O8-C9 76°; C3-C4-C10-C11 -90° | 0.004
3: C1-C2-C3-C4 177°; C3-C4-C5-O6 -177°; C4-C5-C7-O8 -179°; C5-C7-O8-C9 -75°; C3-C4-C10-C11 125° | 0.010
4: C1-C2-C3-C4 -178°; C3-C4-C5-O6 165°; C4-C5-C7-O8 -51°; C5-C7-O8-C9 -176°; C3-C4-C10-C11 -122° | 0.014
5: C1-C2-C3-C4 180°; C3-C4-C5-O6 -19°; C4-C5-C7-O8 -60°; C5-C7-O8-C9 -70°; C3-C4-C10-C11 -86° | 0.027